## Bond strengths, calculated (isolated molecules, 298.15 K, ±0.02 eV)

### CN(CC=O)C(=O)CC(=O)O

bond	radicals formed	bond dissociation enthalpy (eV)
O-H	CN(CC=O)C(=O)CC([O])=O + hydrogen atom, [H]	4.864
C-O	CN(CC=O)C(=O)C[C]=O + hydroxyl radical, [OH]	4.859
C-N	C[N]CC=O + O=[C]CC(=O)O	4.102
C-H	[CH2]N(CC=O)C(=O)CC(=O)O + hydrogen atom, [H]	4.094
C-N	methyl radical, [CH3] + O=CC[N]C(=O)CC(=O)O	4.062
C-H	CN(CC=O)C(=O)[CH]C(=O)O + hydrogen atom, [H]	4.048
C-H	CN(C[C]=O)C(=O)CC(=O)O + hydrogen atom, [H]	3.909
C-C	[CH2]C(=O)N(C)CC=O + O=[C]O	3.891
C-H	CN([CH]C=O)C(=O)CC(=O)O + hydrogen atom, [H]	3.696
C-N	C[N]C(=O)CC(=O)O + [CH2]C=O	3.617
C-C	CN([C]=O)CC=O + [CH2]C(=O)O	3.605
C-C	[CH2]N(C)C(=O)CC(=O)O + formyl radical, [CH]=O	3.270

### CN(CC=O)C(=O)CC(C)(C)C

bond	radicals formed	bond dissociation enthalpy (eV)
C-H	[CH2]C(C)(C)CC(=O)N(C)CC=O + hydrogen atom, [H]	4.428
C-H	CN(CC=O)C(=O)[CH]C(C)(C)C + hydrogen atom, [H]	4.132
C-H	[CH2]N(CC=O)C(=O)CC(C)(C)C + hydrogen atom, [H]	4.045
C-N	C[N]CC=O + CC(C)(C)C[C]=O	3.914
C-N	methyl radical, [CH3] + CC(C)(C)CC(=O)[N]CC=O	3.902
C-H	CN(C[C]=O)C(=O)CC(C)(C)C + hydrogen atom, [H]	3.881
C-C	CN([C]=O)CC=O + [CH2]C(C)(C)C	3.759
C-C	C[C](C)CC(=O)N(C)CC=O + methyl radical, [CH3]	3.740
C-C	[CH2]C(=O)N(C)CC=O + tert-butyl radical, C[C](C)C	3.608
C-H	CN([CH]C=O)C(=O)CC(C)(C)C + hydrogen atom, [H]	3.572
C-N	C[N]C(=O)CC(C)(C)C + [CH2]C=O	3.565
C-C	[CH2]N(C)C(=O)CC(C)(C)C + formyl radical, [CH]=O	3.257

### CN(CC=O)C(=O)CC1CC1

bond	radicals formed	bond dissociation enthalpy (eV)
C-H	CN(CC=O)C(=O)CC1[CH]C1 + hydrogen atom, [H]	4.703
C-H	CN(CC=O)C(=O)C[C]1CC1 + hydrogen atom, [H]	4.568
C-C	[CH2]C(=O)N(C)CC=O + [CH]1CC1	4.111
C-H	[CH2]N(CC=O)C(=O)CC1CC1 + hydrogen atom, [H]	4.032
C-N	C[N]CC=O + O=[C]CC1CC1	3.933
C-H	CN(CC=O)C(=O)[CH]C1CC1 + hydrogen atom, [H]	3.931
C-H	CN(C[C]=O)C(=O)CC1CC1 + hydrogen atom, [H]	3.862
C-N	methyl radical, [CH3] + O=CC[N]C(=O)CC1CC1	3.823
C-C	CN([C]=O)CC=O + [CH2]C1CC1	3.614
C-N	C[N]C(=O)CC1CC1 + [CH2]C=O	3.550
C-H	CN([CH]C=O)C(=O)CC1CC1 + hydrogen atom, [H]	3.548
C-C	[CH2]N(C)C(=O)CC1CC1 + formyl radical, [CH]=O	3.309

### CN(CC=O)C(=O)CCN

bond	radicals formed	bond dissociation enthalpy (eV)
N-H	CN(CC=O)C(=O)CC[NH] + hydrogen atom, [H]	4.392
C-H	CN(CC=O)C(=O)[CH]CN + hydrogen atom, [H]	4.175
C-H	CN(CC=O)C(=O)C[CH]N + hydrogen atom, [H]	4.124
C-H	[CH2]N(CC=O)C(=O)CCN + hydrogen atom, [H]	4.051
C-N	C[N]CC=O + NCC[C]=O	4.006
C-N	methyl radical, [CH3] + NCCC(=O)[N]CC=O	3.895
C-H	CN(C[C]=O)C(=O)CCN + hydrogen atom, [H]	3.875
C-C	CN([C]=O)CC=O + [CH2]CN	3.866
C-N	[CH2]CC(=O)N(C)CC=O + amino radical, [NH2]	3.801
C-N	C[N]C(=O)CCN + [CH2]C=O	3.602
C-H	CN([CH]C=O)C(=O)CCN + hydrogen atom, [H]	3.577
C-C	[CH2]C(=O)N(C)CC=O + [CH2]N	3.527
C-C	[CH2]N(C)C(=O)CCN + formyl radical, [CH]=O	3.260

### CN(CC=O)C(=O)CCO

bond	radicals formed	bond dissociation enthalpy (eV)
O-H	CN(CC=O)C(=O)CC[O] + hydrogen atom, [H]	4.710
C-O	[CH2]CC(=O)N(C)CC=O + hydroxyl radical, [OH]	4.231
C-H	CN(CC=O)C(=O)[CH]CO + hydrogen atom, [H]	4.197
C-H	CN(CC=O)C(=O)C[CH]O + hydrogen atom, [H]	4.182
C-H	[CH2]N(CC=O)C(=O)CCO + hydrogen atom, [H]	4.063
C-N	C[N]CC=O + O=[C]CCO	4.057
C-N	methyl radical, [CH3] + O=CC[N]C(=O)CCO	3.962
C-C	CN([C]=O)CC=O + [CH2]CO	3.922
C-H	CN(C[C]=O)C(=O)CCO + hydrogen atom, [H]	3.885
C-C	[CH2]C(=O)N(C)CC=O + [CH2]O	3.773
C-N	C[N]C(=O)CCO + [CH2]C=O	3.617
C-H	CN([CH]C=O)C(=O)CCO + hydrogen atom, [H]	3.595
C-C	[CH2]N(C)C(=O)CCO + formyl radical, [CH]=O	3.264

### CN(CC=O)C(=O)CCc1ccccc1

bond	radicals formed	bond dissociation enthalpy (eV)
C-H	CN(CC=O)C(=O)CCc1[c]cccc1 + hydrogen atom, [H]	4.929
C-H	CN(CC=O)C(=O)CCc1c[c]ccc1 + hydrogen atom, [H]	4.897
C-H	CN(CC=O)C(=O)CCc1cc[c]cc1 + hydrogen atom, [H]	4.887
C-C	[CH2]CC(=O)N(C)CC=O + phenyl radical, [c]1ccccc1	4.497
C-H	CN(CC=O)C(=O)[CH]Cc1ccccc1 + hydrogen atom, [H]	4.119
C-H	[CH2]N(CC=O)C(=O)CCc1ccccc1 + hydrogen atom, [H]	4.073
C-N	C[N]CC=O + O=[C]CCc1ccccc1	3.986
C-N	methyl radical, [CH3] + O=CC[N]C(=O)CCc1ccccc1	3.958
C-H	CN(CC=O)C(=O)C[CH]c1ccccc1 + hydrogen atom, [H]	3.920
C-H	CN(C[C]=O)C(=O)CCc1ccccc1 + hydrogen atom, [H]	3.897
C-C	CN([C]=O)CC=O + [CH2]Cc1ccccc1	3.828
C-H	CN([CH]C=O)C(=O)CCc1ccccc1 + hydrogen atom, [H]	3.600
C-N	C[N]C(=O)CCc1ccccc1 + [CH2]C=O	3.555
C-C	[CH2]N(C)C(=O)CCc1ccccc1 + formyl radical, [CH]=O	3.294
C-C	[CH2]C(=O)N(C)CC=O + benzyl radical, [CH2]c1ccccc1	3.272

### CN(CC=O)C(=O)CCl

bond	radicals formed	bond dissociation enthalpy (eV)
C-H	[CH2]N(CC=O)C(=O)CCl + hydrogen atom, [H]	4.103
C-H	CN(CC=O)C(=O)[CH]Cl + hydrogen atom, [H]	4.062
C-N	C[N]CC=O + O=[C]CCl	3.951
C-N	methyl radical, [CH3] + O=CC[N]C(=O)CCl	3.948
C-H	CN(C[C]=O)C(=O)CCl + hydrogen atom, [H]	3.886
C-H	CN([CH]C=O)C(=O)CCl + hydrogen atom, [H]	3.626
C-C	CN([C]=O)CC=O + [CH2]Cl	3.573
C-N	C[N]C(=O)CCl + [CH2]C=O	3.572
C-Cl	[CH2]C(=O)N(C)CC=O + chlorine atom, [Cl]	3.395
C-C	[CH2]N(C)C(=O)CCl + formyl radical, [CH]=O	3.280

### CN(CC=O)C(=O)CF

bond	radicals formed	bond dissociation enthalpy (eV)
C-F	[CH2]C(=O)N(C)CC=O + fluorine atom, [F]	4.581
C-H	CN(CC=O)C(=O)[CH]F + hydrogen atom, [H]	4.125
C-H	[CH2]N(CC=O)C(=O)CF + hydrogen atom, [H]	4.120
C-N	methyl radical, [CH3] + O=CC[N]C(=O)CF	3.976
C-N	C[N]CC=O + O=[C]CF	3.970
C-H	CN(C[C]=O)C(=O)CF + hydrogen atom, [H]	3.884
C-C	CN([C]=O)CC=O + [CH2]F	3.682
C-H	CN([CH]C=O)C(=O)CF + hydrogen atom, [H]	3.626
C-N	C[N]C(=O)CF + [CH2]C=O	3.587
C-C	[CH2]N(C)C(=O)CF + formyl radical, [CH]=O	3.291